Geometry and vibrations, calculated (isolated molecules, Å, at the energy minimum)

C#Cc1c(/C=C\C(C)=O)cc(F)c(NC)c1C(N)=O, C14H13FN2O2

Vibrational wavenumbers, cm⁻¹: 20, 36, 47, 54, 63, 86, 109, 128, 146, 164, 183, 215, 232, 253, 272, 284, 329, 338, 366, 374, 400, 417, 424, 446, 466, 487, 499, 535, 573, 606, 626, 632, 642, 664, 666, 687, 727, 738, 769, 794, 803, 825, 891, 917, 927, 994, 1023, 1044, 1070, 1123, 1140, 1154, 1180, 1192, 1221, 1270, 1281, 1306, 1356, 1381, 1394, 1430, 1442, 1466, 1478, 1487, 1492, 1505, 1525, 1580, 1611, 1639, 1647, 1663, 1725, 1729, 2154, 3037, 3055, 3121, 3133, 3153, 3155, 3155, 3181, 3201, 3454, 3526, 3590, 3724
Zero-point energy: 6.636 eV
Entropy at 298.15 K (vibrations below 60 cm^-1 counted as 60): 591.4 J/(mol K)
Rotational constants (GHz): 0.514, 0.290, 0.203

32
C14H13FN2O2
C -0.826 3.696 -1.526
O 2.769 2.284 -0.946
H -0.819 -0.464 2.484
H 1.131 2.971 -1.468
F -2.344 1.505 -1.259
C 2.907 -2.350 0.419
H -1.616 3.544 -2.255
H -2.042 -0.562 3.777
C -1.442 -2.915 1.487
C 2.036 -1.583 0.083
C -2.328 -2.025 2.284
C -0.548 -2.571 0.546
C 0.018 1.390 -1.099
H -2.472 0.108 2.210
H 3.681 -3.010 0.726
H 4.341 0.604 -1.736
H -0.326 4.634 -1.752
H -1.577 -3.964 1.718
H 3.267 -0.743 -1.622
C -1.249 0.811 -0.899
N 0.182 2.649 -1.596
O -3.402 -2.452 2.663
C 1.131 0.551 -0.823
H -2.450 -0.808 -0.267
C -0.349 -1.235 -0.025
C 2.498 1.099 -1.113
C -1.866 -0.648 2.706
H -1.275 3.774 -0.535
N 3.405 0.250 -1.643
C -1.439 -0.442 -0.378
H 0.065 -3.360 0.126
C 0.939 -0.739 -0.288

C=CCN1C=CC=CC1, C8H11N

Vibrational wavenumbers, cm⁻¹: 63, 77, 110, 180, 307, 331, 376, 405, 508, 558, 601, 666, 710, 740, 808, 918, 925, 942, 948, 962, 965, 978, 1009, 1022, 1064, 1126, 1170, 1195, 1212, 1243, 1286, 1317, 1356, 1367, 1382, 1437, 1459, 1475, 1487, 1519, 1616, 1683, 1692, 2903, 3035, 3060, 3084, 3139, 3151, 3181, 3184, 3203, 3231, 3234
Zero-point energy: 4.687 eV
Entropy at 298.15 K (vibrations below 60 cm^-1 counted as 60): 384.7 J/(mol K)
Rotational constants (GHz): 3.856, 1.042, 0.912

20
C8H11N
H 0.357 -1.430 -0.433
C 0.154 -0.376 2.118
C 0.561 1.419 -0.461
H -0.865 1.451 1.669
H 0.801 2.163 0.287
C -0.419 -0.753 -0.832
H -0.622 -1.192 -3.013
H 1.187 -0.045 2.119
H -1.381 -1.237 -0.657
H -1.222 -1.806 2.818
C -0.800 0.432 1.285
C -0.195 -0.503 -2.298
C 0.594 0.512 -2.682
H -1.799 -0.005 1.346
H 0.518 -2.005 3.407
H 1.826 2.202 -1.955
C -0.198 -1.453 2.816
H 0.812 0.673 -3.728
C 1.111 1.439 -1.694
N -0.420 0.515 -0.114

N#Cc1ccc([C@H]2C(=O)NC(=O)[C@@H]2F)cc1, C11H7FN2O2

Vibrational wavenumbers, cm⁻¹: 19, 39, 53, 110, 133, 136, 174, 242, 277, 291, 338, 400, 406, 451, 507, 517, 549, 559, 620, 627, 643, 654, 670, 738, 742, 773, 847, 854, 875, 917, 968, 980, 991, 1042, 1086, 1134, 1135, 1184, 1202, 1215, 1226, 1242, 1272, 1313, 1337, 1346, 1370, 1380, 1396, 1446, 1552, 1612, 1663, 1818, 1864, 2283, 3046, 3070, 3187, 3199, 3213, 3215, 3615
Zero-point energy: 4.449 eV
Entropy at 298.15 K (vibrations below 60 cm^-1 counted as 60): 480.1 J/(mol K)
Rotational constants (GHz): 1.303, 0.272, 0.243

23
C11H7FN2O2
C -0.104 2.218 -0.187
C 2.481 -3.663 0.409
H 0.589 2.073 0.644
H 2.493 -2.114 -1.756
C 1.759 -1.814 -1.024
C 0.680 -2.156 1.114
C -2.148 1.015 0.166
C -0.135 -1.059 0.875
N -2.307 2.339 0.546
C -0.009 -0.330 -0.306
O -1.176 4.345 0.390
C 1.631 -2.534 0.165
H -1.050 0.985 -1.626
F 0.591 2.757 -1.235
C 0.939 -0.720 -1.253
C -0.810 0.915 -0.561
C -1.223 3.154 0.267
H -3.165 2.687 0.945
H 1.040 -0.159 -2.172
O -2.948 0.140 0.360
H 0.582 -2.723 2.028
H -0.882 -0.787 1.607
N 3.175 -4.569 0.602